Calculated reaction enthalpies from bond strengths (isolated molecules, 298.15 K, bond dissociation enthalpies in kcal/mol, ±0.5 kcal/mol)

CCC(O)C(=O)OC + hydrogen fluoride, F → CCC(F)C(=O)OC + water, O
Broken: C-O in CCC(O)C(=O)OC 90.5, F-H in hydrogen fluoride, F 136.3
Formed: C-F in CCC(F)C(=O)OC 104.7, O-H in water, O 118.6
ΔH = 226.8 - 223.3 = 3.5 kcal/mol